Conformers (calculated, isolated molecules, atoms numbered as in the SMILES, hydrogens last, ±0.4 kJ/mol)

CC(=O)COC(=O)NCF

conformer: shape, relative energy (kJ/mol)
- 1: C1-C2-C4-O5 171°; C2-C4-O5-C6 -70°; C4-O5-C6-O7 -8°; O5-C6-N8-C9 171°; C6-N8-C9-F10 -89°, 0.0
- 2: C1-C2-C4-O5 -170°; C2-C4-O5-C6 71°; C4-O5-C6-O7 8°; O5-C6-N8-C9 171°; C6-N8-C9-F10 -86°, 1.9
- 3: C1-C2-C4-O5 171°; C2-C4-O5-C6 -72°; C4-O5-C6-O7 -8°; O5-C6-N8-C9 8°; C6-N8-C9-F10 81°, 4.1
- 4: C1-C2-C4-O5 9°; C2-C4-O5-C6 -85°; C4-O5-C6-O7 -2°; O5-C6-N8-C9 -16°; C6-N8-C9-F10 -74°, 4.2
- 5: C1-C2-C4-O5 177°; C2-C4-O5-C6 172°; C4-O5-C6-O7 -1°; O5-C6-N8-C9 -16°; C6-N8-C9-F10 -79°, 12.0

CC(=O)COC(=O)NCNC(C)=O

- 1: C1-C2-C4-O5 175°; C2-C4-O5-C6 -67°; C4-O5-C6-O7 -14°; O5-C6-N8-C9 -162°; C6-N8-C9-N10 62°, 0.0
- 2: C1-C2-C4-O5 171°; C2-C4-O5-C6 -79°; C4-O5-C6-O7 -14°; O5-C6-N8-C9 -28°; C6-N8-C9-N10 -62°; hydrogen bond N10-H···O3 2.23 Å, 1.8
- 3: C1-C2-C4-O5 -1°; C2-C4-O5-C6 -81°; C4-O5-C6-O7 1°; O5-C6-N8-C9 169°; C6-N8-C9-N10 -71°, 5.7
- 4: C1-C2-C4-O5 -18°; C2-C4-O5-C6 171°; C4-O5-C6-O7 -1°; O5-C6-N8-C9 -168°; C6-N8-C9-N10 68°, 10.8
- 5: C1-C2-C4-O5 -18°; C2-C4-O5-C6 159°; C4-O5-C6-O7 -2°; O5-C6-N8-C9 168°; C6-N8-C9-N10 -69°, 10.9

CC(=O)COC(=O)NCO

- 1: C1-C2-C4-O5 174°; C2-C4-O5-C6 -77°; C4-O5-C6-O7 -19°; O5-C6-N8-C9 -30°; C6-N8-C9-O10 -69°; hydrogen bond O10-H···O3 2.06 Å, 0.0
- 2: C1-C2-C4-O5 173°; C2-C4-O5-C6 -70°; C4-O5-C6-O7 -9°; O5-C6-N8-C9 -171°; C6-N8-C9-O10 68°, 2.8
- 3: C1-C2-C4-O5 170°; C2-C4-O5-C6 -70°; C4-O5-C6-O7 -9°; O5-C6-N8-C9 -171°; C6-N8-C9-O10 68°, 2.9
- 4: C1-C2-C4-O5 -172°; C2-C4-O5-C6 72°; C4-O5-C6-O7 7°; O5-C6-N8-C9 -171°; C6-N8-C9-O10 66°, 4.1
- 5: C1-C2-C4-O5 171°; C2-C4-O5-C6 -72°; C4-O5-C6-O7 -12°; O5-C6-N8-C9 2°; C6-N8-C9-O10 73°, 11.6

CC(=O)COC(=O)NCS

- 1: C1-C2-C4-O5 172°; C2-C4-O5-C6 -70°; C4-O5-C6-O7 -9°; O5-C6-N8-C9 -168°; C6-N8-C9-S10 78°, 0.0
- 2: C1-C2-C4-O5 172°; C2-C4-O5-C6 -72°; C4-O5-C6-O7 -8°; O5-C6-N8-C9 169°; C6-N8-C9-S10 -74°, 1.2
- 3: C1-C2-C4-O5 171°; C2-C4-O5-C6 -75°; C4-O5-C6-O7 -10°; O5-C6-N8-C9 -23°; C6-N8-C9-S10 -76°, 1.6
- 4: C1-C2-C4-O5 179°; C2-C4-O5-C6 -78°; C4-O5-C6-O7 -11°; O5-C6-N8-C9 -24°; C6-N8-C9-S10 -77°, 2.4

CC(=O)COC(=O)NCS(C)(=O)=O

- 1: C1-C2-C4-O5 175°; C2-C4-O5-C6 -69°; C4-O5-C6-O7 -10°; O5-C6-N8-C9 -171°; C6-N8-C9-S10 96°, 0.0
- 2: C1-C2-C4-O5 174°; C2-C4-O5-C6 -71°; C4-O5-C6-O7 -11°; O5-C6-N8-C9 175°; C6-N8-C9-S10 -99°, 9.1
- 3: C1-C2-C4-O5 169°; C2-C4-O5-C6 -71°; C4-O5-C6-O7 -6°; O5-C6-N8-C9 -11°; C6-N8-C9-S10 -103°, 9.7
- 4: C1-C2-C4-O5 -15°; C2-C4-O5-C6 -78°; C4-O5-C6-O7 -2°; O5-C6-N8-C9 -168°; C6-N8-C9-S10 71°, 10.7
- 5: C1-C2-C4-O5 -4°; C2-C4-O5-C6 -79°; C4-O5-C6-O7 1°; O5-C6-N8-C9 174°; C6-N8-C9-S10 -96°, 10.8

CC(=O)NCNC(=O)OCC(=O)O

- 1: C1-C2-N4-C5 171°; C2-N4-C5-N6 -66°; N4-C5-N6-C7 -64°; C5-N6-C7-O8 -18°; N6-C7-O9-C10 -169°, 0.0
- 2: C1-C2-N4-C5 174°; C2-N4-C5-N6 -69°; N4-C5-N6-C7 -72°; C5-N6-C7-O8 -11°; N6-C7-O9-C10 174°, 4.3
- 3: C1-C2-N4-C5 175°; C2-N4-C5-N6 -66°; N4-C5-N6-C7 -76°; C5-N6-C7-O8 -8°; N6-C7-O9-C10 -172°; hydrogen bond O13-H···O8 1.78 Å, 9.1
- 4: C1-C2-N4-C5 180°; C2-N4-C5-N6 109°; N4-C5-N6-C7 -77°; C5-N6-C7-O8 171°; N6-C7-O9-C10 -176°; hydrogen bond O13-H···O3 1.85 Å, 16.9